**Reaction energies (calculated, isolated molecules, 298.15 K, ±0.7 kcal/mol)**

reaction	heat of reaction (kcal/mol)	Gibbs energy of reaction (kcal/mol)
C=CC=NC(F)(F)F + O ⇌ OCCC=NC(F)(F)F	-8.9	2.8
C=CC=NC(F)(F)F + C ⇌ C=CC + C=NC(F)(F)F	10.5	8.7
C=CCC(=O)COC(C)=O + CO ⇌ C=CCC(O)(COC(C)=O)OC	-10.5	3.2
C=CCC(=O)COC(C)=O + BrBr ⇌ CC(=O)OCC(=O)CC(Br)CBr	-30.2	-18.2
Oc1ncc(-c2ccccc2)cn1 + ClCl ⇌ Oc1ncc(-c2ccccc2)c(Cl)n1 + Cl	-29.2	-28.5
Oc1ncc(-c2ccccc2)cn1 + O[N+](=O)[O-] ⇌ O=[N+]([O-])c1cccc(-c2cnc(O)nc2)c1 + O	-29.6	-28.1
COOCc1ccc([N+](=O)[O-])cc1 + ClCl ⇌ COOCc1ccc([N+](=O)[O-])c(Cl)c1 + Cl	-22.1	-21.5
COOCc1ccc([N+](=O)[O-])cc1 + C ⇌ COOC + Cc1ccc([N+](=O)[O-])cc1	4.2	1.2
CC(=O)OCNC(=O)C(N)C(C)C + O ⇌ CC(=O)OCN + CC(C)C(N)C(=O)O	6.7	4.5
CC(=O)OCNC(=O)C(N)C(C)C + C ⇌ CC(=O)OCNC(=O)C(C)N + CCC	4.6	2.2
CC(=O)NCC(=O)C=CCl + Cl ⇌ CC(=O)NCC(=O)C(Cl)CCl	-11.1	-0.2
CC(=O)NCC(=O)C=CCl + CO ⇌ COC(O)(C=CCl)CNC(C)=O	-7.8	6.4
CS(=O)(=O)c1ccc(C=O)[nH]1 + O ⇌ CS(=O)(=O)c1ccc(C(O)O)[nH]1	-3.0	8.2
CS(=O)(=O)c1ccc(C=O)[nH]1 + NO ⇌ CS(=O)(=O)c1ccc(C=NO)[nH]1 + O	-13.6	-11.9
C=CC(SC=CF)c1ccc(OC)cc1 + ClCl ⇌ C=CC(Cl)(SC=CF)c1ccc(OC)cc1 + Cl	-27.3	-26.0
C=CC(SC=CF)c1ccc(OC)cc1 + C ⇌ C=C + COc1ccc(C(C)SC=CF)cc1	4.4	3.6